Computed bond strengths of CC(=O)NCC(C)OC(=O)Cc1ccc(Cl)cc1 (gas phase, 298.15 K, machine-learned potential, ±0.7 kcal/mol):

{"bond": "C-C", "radicals_formed": "CC(=O)NCC(C)O[C]=O + [CH2]c1ccc(Cl)cc1", "bond_dissociation_enthalpy_kcal_per_mol": 82.2}
{"bond": "C-C", "radicals_formed": "[CH2]NC(C)=O + C[CH]OC(=O)Cc1ccc(Cl)cc1", "bond_dissociation_enthalpy_kcal_per_mol": 86.4}
{"bond": "C-H", "radicals_formed": "CC(=O)NCC(C)OC(=O)[CH]c1ccc(Cl)cc1 + [H]", "bond_dissociation_enthalpy_kcal_per_mol": 86.5}
{"bond": "C-C", "radicals_formed": "[CH3] + CC(CN[C]=O)OC(=O)Cc1ccc(Cl)cc1", "bond_dissociation_enthalpy_kcal_per_mol": 89.5}
{"bond": "C-C", "radicals_formed": "CC(=O)NC[CH]OC(=O)Cc1ccc(Cl)cc1 + [CH3]", "bond_dissociation_enthalpy_kcal_per_mol": 92.9}
{"bond": "C-H", "radicals_formed": "CC(=O)N[CH]C(C)OC(=O)Cc1ccc(Cl)cc1 + [H]", "bond_dissociation_enthalpy_kcal_per_mol": 93.5}
{"bond": "C-O", "radicals_formed": "C[CH]CNC(C)=O + [O]C(=O)Cc1ccc(Cl)cc1", "bond_dissociation_enthalpy_kcal_per_mol": 94.6}
{"bond": "C-Cl", "radicals_formed": "CC(=O)NCC(C)OC(=O)Cc1cc[c]cc1 + [Cl]", "bond_dissociation_enthalpy_kcal_per_mol": 97.1}
{"bond": "C-H", "radicals_formed": "[CH2]C(=O)NCC(C)OC(=O)Cc1ccc(Cl)cc1 + [H]", "bond_dissociation_enthalpy_kcal_per_mol": 98.4}
{"bond": "C-H", "radicals_formed": "C[C](CNC(C)=O)OC(=O)Cc1ccc(Cl)cc1 + [H]", "bond_dissociation_enthalpy_kcal_per_mol": 98.7}
{"bond": "C-N", "radicals_formed": "C[C]=O + CC(C[NH])OC(=O)Cc1ccc(Cl)cc1", "bond_dissociation_enthalpy_kcal_per_mol": 99.2}
{"bond": "C-N", "radicals_formed": "CC([NH])=O + [CH2]C(C)OC(=O)Cc1ccc(Cl)cc1", "bond_dissociation_enthalpy_kcal_per_mol": 99.8}
{"bond": "C-C", "radicals_formed": "[CH2]C(=O)OC(C)CNC(C)=O + Clc1cc[c]cc1", "bond_dissociation_enthalpy_kcal_per_mol": 101.8}
{"bond": "C-O", "radicals_formed": "CC(=O)NCC(C)[O] + O=[C]Cc1ccc(Cl)cc1", "bond_dissociation_enthalpy_kcal_per_mol": 102.7}
{"bond": "C-H", "radicals_formed": "[CH2]C(CNC(C)=O)OC(=O)Cc1ccc(Cl)cc1 + [H]", "bond_dissociation_enthalpy_kcal_per_mol": 103.0}
{"bond": "N-H", "radicals_formed": "CC(=O)[N]CC(C)OC(=O)Cc1ccc(Cl)cc1 + [H]", "bond_dissociation_enthalpy_kcal_per_mol": 108.7}
{"bond": "C-H", "radicals_formed": "CC(=O)NCC(C)OC(=O)Cc1[c]cc(Cl)cc1 + [H]", "bond_dissociation_enthalpy_kcal_per_mol": 113.5}
{"bond": "C-H", "radicals_formed": "CC(=O)NCC(C)OC(=O)Cc1c[c]c(Cl)cc1 + [H]", "bond_dissociation_enthalpy_kcal_per_mol": 114.6}